Electron affinities of radicals, calculated (gas phase, 298.15 K, machine-learned potential, ±0.02 eV):

radical: anion | electron affinity (eV)
CC(C#N)CCC[NH]: CC(C#N)CCC[NH-] | 1.196
C[C](C#N)CCCN: C[C-](C#N)CCCN | 1.313
C[C](C#N)CCF: C[C-](C#N)CCF | 1.466
C[C](C#N)CCS: C[C-](C#N)CCS | 1.466
C[C](C#N)CCCO: C[C-](C#N)CCCO | 1.554
CC(C#N)CCC[O]: CC(C#N)CCC[O-] | 2.360
CC(C#N)CC[S]: CC(C#N)CC[S-] | 2.511